## Reaction enthalpies from bond strengths, calculated (isolated molecules, 298.15 K, bond dissociation enthalpies in kJ/mol, ±2 kJ/mol)

COCCCNC(C)=O + N → COCN + CCNC(C)=O
Broken: C-C in COCCCNC(C)=O 371.5, N-H in N 448.6
Formed: C-N in COCN 367.7, C-H in CCNC(C)=O 427.4
ΔH = 820.1 - 795.1 = 25.0 kJ/mol